Reaction enthalpies from bond strengths (calculated, isolated molecules, 298.15 K, bond dissociation enthalpies in kJ/mol, ±2 kJ/mol):

FC(F)(F)c1ccc(C2CSCS2)cc1 + F (hydrogen fluoride) → FC1CSCS1 + FC(F)(F)c1ccccc1 (trifluoromethylbenzene)
Broken: C-C in FC(F)(F)c1ccc(C2CSCS2)cc1 395, F-H in F (hydrogen fluoride) 570
Formed: C-F in FC1CSCS1 439, C-H in FC(F)(F)c1ccccc1 (trifluoromethylbenzene) 473
ΔH = 965 - 912 = 53 kJ/mol

C#CCC(C=C)CC(C)C=C + OO (hydrogen peroxide) → C=CC(C)CO + C#CCC(O)C=C
Broken: C-C in C#CCC(C=C)CC(C)C=C 320, O-O in OO (hydrogen peroxide) 210
Formed: C-O in C=CC(C)CO 401, C-O in C#CCC(O)C=C 347
ΔH = 530 - 748 = -218 kJ/mol